Conformers, computed (isolated molecules, atoms numbered as in the SMILES, hydrogens last, machine-learned potential, ±0.1 kcal/mol)

**COC(=O)[C@]12CCN[C@@H]1[C@H](Br)N[C@H](C#N)C2**

conformer: shape, relative energy (kcal/mol)
1: C1-O2-C3-O4 8°; O2-C3-C5-C6 -133°; C3 on C5 axial; C6 on C5 equatorial; N8 on C9 equatorial; Br11 on C10 axial; C14 on C13 axial, 0.00
2: C1-O2-C3-O4 -4°; O2-C3-C5-C6 35°; hydrogen bond N12-H···O4 2.26 Å, 5.86
3: C1-O2-C3-O4 2°; O2-C3-C5-C6 -151°, 6.21
4: C1-O2-C3-O4 5°; O2-C3-C5-C6 -146°, 6.24

**COC(=O)[C@]12CCN[C@@H]1[C@H](Br)N[C@@H](C#N)C2**

1: C1-O2-C3-O4 5°; O2-C3-C5-C6 -134°; C3 on C5 axial; C6 on C5 equatorial; N8 on C9 equatorial; Br11 on C10 axial; C14 on C13 equatorial, 0.00
2: C1-O2-C3-O4 -7°; O2-C3-C5-C6 46°; C3 on C5 axial; C6 on C5 equatorial; N8 on C9 equatorial; Br11 on C10 axial; C14 on C13 equatorial, 4.10
3: C1-O2-C3-O4 5°; O2-C3-C5-C6 -134°; C3 on C5 axial; C6 on C5 equatorial; N8 on C9 equatorial; Br11 on C10 axial; C14 on C13 equatorial, 5.13

**COC(=O)[C@]12CCN[C@H]1CC[C@@H]2/C=C\[C@@H]1CCCN1**

1: C1-O2-C3-O4 6°; O2-C3-C5-C6 -54°; C11-C12-C13-C14 138°; C13-C14-C15-C16 -93°, 0.00
2: C1-O2-C3-O4 3°; O2-C3-C5-C6 -52°; C11-C12-C13-C14 121°; C13-C14-C15-C16 -171°, 0.43
3: C1-O2-C3-O4 -2°; O2-C3-C5-C6 176°; C11-C12-C13-C14 145°; C13-C14-C15-C16 -137°, 1.19
4: C1-O2-C3-O4 -6°; O2-C3-C5-C6 147°; C11-C12-C13-C14 153°; C13-C14-C15-C16 -30°, 1.39
5: C1-O2-C3-O4 2°; O2-C3-C5-C6 -22°; C11-C12-C13-C14 142°; C13-C14-C15-C16 -120°, 1.47